Computed bond dissociation enthalpy by substituent (isolated molecules, 298.15 K, machine-learned potential, ±2 kJ/mol)

| substituent | molecule | product | bond dissociation enthalpy (kJ/mol) |
| --- | --- | --- | --- |
| acetamido | CC(=O)Nc1ccnc(-c2ccccc2)n1 | CC(=O)Nc1[c]cnc(-c2ccccc2)n1 + [H] | 484 |
| aminomethyl | NCc1ccnc(-c2ccccc2)n1 | NCc1[c]cnc(-c2ccccc2)n1 + [H] | 480 |
| H | c1ccc(-c2ncccn2)cc1 | [c]1cnc(-c2ccccc2)nc1 + [H] | 480 |
| cyano | N#Cc1ccnc(-c2ccccc2)n1 | N#Cc1[c]cnc(-c2ccccc2)n1 + [H] | 487 |
| mercapto | Sc1ccnc(-c2ccccc2)n1 | Sc1[c]cnc(-c2ccccc2)n1 + [H] | 482 |
| acetyl | CC(=O)c1ccnc(-c2ccccc2)n1 | CC(=O)c1[c]cnc(-c2ccccc2)n1 + [H] | 488 |
| cyclobutyl | c1ccc(-c2nccc(C3CCC3)n2)cc1 | [c]1cnc(-c2ccccc2)nc1C1CCC1 + [H] | 479 |
| ethyl | CCc1ccnc(-c2ccccc2)n1 | CCc1[c]cnc(-c2ccccc2)n1 + [H] | 479 |
| methoxycarbonyl | COC(=O)c1ccnc(-c2ccccc2)n1 | COC(=O)c1[c]cnc(-c2ccccc2)n1 + [H] | 488 |
| fluoro | Fc1ccnc(-c2ccccc2)n1 | Fc1[c]cnc(-c2ccccc2)n1 + [H] | 489 |
| acetoxy | CC(=O)Oc1ccnc(-c2ccccc2)n1 | CC(=O)Oc1[c]cnc(-c2ccccc2)n1 + [H] | 481 |

| substituent | molecule | product | bond dissociation enthalpy (kJ/mol) |
| --- | --- | --- | --- |
| carboxy | O=C(O)C=C=CCc1cccs1 | O=C(O)[C]=C=CCc1cccs1 + [H] | 392 |
| acetamido | CC(=O)NC=C=CCc1cccs1 | CC(=O)N[C]=C=CCc1cccs1 + [H] | 387 |
| H | C=C=CCc1cccs1 | [CH]=C=CCc1cccs1 + [H] | 377 |
| ethyl | CCC=C=CCc1cccs1 | CC[C]=C=CCc1cccs1 + [H] | 367 |
| phenyl | C(=CCc1cccs1)=Cc1ccccc1 | [C](=C=CCc1cccs1)c1ccccc1 + [H] | 364 |
| acetoxy | CC(=O)OC=C=CCc1cccs1 | CC(=O)O[C]=C=CCc1cccs1 + [H] | 419 |

| substituent | molecule | product | bond dissociation enthalpy (kJ/mol) |
| --- | --- | --- | --- |
| vinyl | C=CCC(=O)CF | [CH2]C=C + O=[C]CF | 294 |
| acetyl | CC(=O)CC(=O)CF | [CH2]C(C)=O + O=[C]CF | 331 |
| nitro | O=C(CF)C[N+](=O)[O-] | O=[C]CF + [CH2][N+](=O)[O-] | 337 |
| hydroxymethyl | O=C(CF)CCO | O=[C]CF + [CH2]CO | 367 |
| methylsulfonyl | CS(=O)(=O)CC(=O)CF | [CH2]S(C)(=O)=O + O=[C]CF | 360 |
| methylthio | CSCC(=O)CF | [CH2]SC + O=[C]CF | 325 |
| H | CC(=O)CF | [CH3] + O=[C]CF | 361 |
| hydroxy | O=C(CO)CF | O=[C]CF + [CH2]O | 349 |
| methoxy | COCC(=O)CF | [CH2]OC + O=[C]CF | 332 |
| carbamoyl | NC(=O)CC(=O)CF | [CH2]C(N)=O + O=[C]CF | 343 |
| cyclopropyl | O=C(CF)CC1CC1 | O=[C]CF + [CH2]C1CC1 | 345 |
| benzyl | O=C(CF)CCc1ccccc1 | O=[C]CF + [CH2]Cc1ccccc1 | 361 |
| phenyl | O=C(CF)Cc1ccccc1 | O=[C]CF + [CH2]c1ccccc1 | 305 |
| methyl | CCC(=O)CF | [CH2]C + O=[C]CF | 358 |
| mercapto | O=C(CF)CS | O=[C]CF + [CH2]S | 327 |
| ethynyl | C#CCC(=O)CF | C#C[CH2] + O=[C]CF | 301 |
| formyl | O=CCC(=O)CF | [CH2]C=O + O=[C]CF | 322 |
| isopropyl | CC(C)CC(=O)CF | [CH2]C(C)C + O=[C]CF | 359 |
| methoxycarbonyl | COC(=O)CC(=O)CF | [CH2]C(=O)OC + O=[C]CF | 336 |
| carboxy | O=C(O)CC(=O)CF | [CH2]C(=O)O + O=[C]CF | 334 |